**Bond lengths and angles (calculated, gas phase, atoms numbered as in the SMILES, hydrogens last)**

CON1CCO[C@@H](OC(C)=O)C1:

{"bond": "C1-O2", "length_angstrom": 1.415}
{"bond": "O2-N3", "length_angstrom": 1.433}
{"bond": "N3-C4", "length_angstrom": 1.454}
{"bond": "C4-C5", "length_angstrom": 1.514}
{"bond": "C5-O6", "length_angstrom": 1.427}
{"bond": "O6-C7", "length_angstrom": 1.384}
{"bond": "C7-O8", "length_angstrom": 1.442}
{"bond": "O8-C9", "length_angstrom": 1.344}
{"bond": "C9-C10", "length_angstrom": 1.499}
{"bond": "C9=O11", "length_angstrom": 1.205}
{"bond": "C7-C12", "length_angstrom": 1.519}
{"bond": "C12-N3", "length_angstrom": 1.456}

{"angle": "C1-O2-N3", "value_degrees": 108.1}
{"angle": "O2-N3-C4", "value_degrees": 106.3}
{"angle": "O2-N3-C12", "value_degrees": 106.1}
{"angle": "C4-N3-C12", "value_degrees": 108.9}
{"angle": "N3-C4-C5", "value_degrees": 107.6}
{"angle": "C4-C5-O6", "value_degrees": 111.0}
{"angle": "C5-O6-C7", "value_degrees": 112.9}
{"angle": "O6-C7-O8", "value_degrees": 107.2}
{"angle": "O6-C7-C12", "value_degrees": 112.5}
{"angle": "O8-C7-C12", "value_degrees": 110.8}
{"angle": "C7-O8-C9", "value_degrees": 116.0}
{"angle": "O8-C9-C10", "value_degrees": 110.9}
{"angle": "O8-C9-O11", "value_degrees": 123.6}
{"angle": "C10-C9-O11", "value_degrees": 125.5}

O=C(Oc1nnsn1)c1ccccn1:

{"bond": "O1=C2", "length_angstrom": 1.197}
{"bond": "C2-O3", "length_angstrom": 1.367}
{"bond": "O3-C4", "length_angstrom": 1.354}
{"bond": "C4:N5", "length_angstrom": 1.364}
{"bond": "N5:N6", "length_angstrom": 1.292}
{"bond": "N6:S7", "length_angstrom": 1.659}
{"bond": "S7:N8", "length_angstrom": 1.616}
{"bond": "C2-C9", "length_angstrom": 1.491}
{"bond": "C9:C10", "length_angstrom": 1.391}
{"bond": "C10:C11", "length_angstrom": 1.388}
{"bond": "C11:C12", "length_angstrom": 1.387}
{"bond": "C12:C13", "length_angstrom": 1.392}
{"bond": "C13:N14", "length_angstrom": 1.332}
{"bond": "N8:C4", "length_angstrom": 1.309}
{"bond": "N14:C9", "length_angstrom": 1.334}

{"angle": "O1-C2-O3", "value_degrees": 123.0}
{"angle": "O1-C2-C9", "value_degrees": 124.9}
{"angle": "O3-C2-C9", "value_degrees": 112.1}
{"angle": "C2-O3-C4", "value_degrees": 114.5}
{"angle": "O3-C4-N5", "value_degrees": 119.3}
{"angle": "O3-C4-N8", "value_degrees": 121.7}
{"angle": "N5-C4-N8", "value_degrees": 118.9}
{"angle": "C4-N5-N6", "value_degrees": 110.4}
{"angle": "N5-N6-S7", "value_degrees": 109.0}
{"angle": "N6-S7-N8", "value_degrees": 96.7}
{"angle": "S7-N8-C4", "value_degrees": 104.9}
{"angle": "C2-C9-C10", "value_degrees": 117.5}
{"angle": "C2-C9-N14", "value_degrees": 118.2}
{"angle": "C10-C9-N14", "value_degrees": 124.3}

C[C@@H]1CC[C@@H](CCO)C1:

{"bond": "C1-C2", "length_angstrom": 1.519}
{"bond": "C2-C3", "length_angstrom": 1.534}
{"bond": "C3-C4", "length_angstrom": 1.523}
{"bond": "C4-C5", "length_angstrom": 1.529}
{"bond": "C5-C6", "length_angstrom": 1.520}
{"bond": "C6-C7", "length_angstrom": 1.513}
{"bond": "C7-O8", "length_angstrom": 1.424}
{"bond": "C5-C9", "length_angstrom": 1.542}
{"bond": "C9-C2", "length_angstrom": 1.549}

{"angle": "C1-C2-C3", "value_degrees": 113.6}
{"angle": "C1-C2-C9", "value_degrees": 113.7}
{"angle": "C3-C2-C9", "value_degrees": 104.6}
{"angle": "C2-C3-C4", "value_degrees": 103.8}
{"angle": "C3-C4-C5", "value_degrees": 102.8}
{"angle": "C4-C5-C6", "value_degrees": 114.0}
{"angle": "C4-C5-C9", "value_degrees": 103.8}
{"angle": "C6-C5-C9", "value_degrees": 114.3}
{"angle": "C5-C6-C7", "value_degrees": 113.5}
{"angle": "C6-C7-O8", "value_degrees": 108.1}
{"angle": "C5-C9-C2", "value_degrees": 106.7}

C[C@@H]1CC[C@H](CCO)C1:

{"bond": "C1-C2", "length_angstrom": 1.518}
{"bond": "C2-C3", "length_angstrom": 1.540}
{"bond": "C3-C4", "length_angstrom": 1.546}
{"bond": "C4-C5", "length_angstrom": 1.539}
{"bond": "C5-C6", "length_angstrom": 1.520}
{"bond": "C6-C7", "length_angstrom": 1.513}
{"bond": "C7-O8", "length_angstrom": 1.424}
{"bond": "C5-C9", "length_angstrom": 1.526}
{"bond": "C9-C2", "length_angstrom": 1.526}

{"angle": "C1-C2-C3", "value_degrees": 113.7}
{"angle": "C1-C2-C9", "value_degrees": 114.7}
{"angle": "C3-C2-C9", "value_degrees": 103.2}
{"angle": "C2-C3-C4", "value_degrees": 106.2}
{"angle": "C3-C4-C5", "value_degrees": 105.9}
{"angle": "C4-C5-C6", "value_degrees": 114.2}
{"angle": "C4-C5-C9", "value_degrees": 103.0}
{"angle": "C6-C5-C9", "value_degrees": 114.2}
{"angle": "C5-C6-C7", "value_degrees": 113.5}
{"angle": "C6-C7-O8", "value_degrees": 108.0}
{"angle": "C5-C9-C2", "value_degrees": 103.4}

N[C@@H](Cc1cccs1)C(F)(F)F:

{"bond": "N1-C2", "length_angstrom": 1.449}
{"bond": "C2-C3", "length_angstrom": 1.529}
{"bond": "C3-C4", "length_angstrom": 1.495}
{"bond": "C4:C5", "length_angstrom": 1.368}
{"bond": "C5:C6", "length_angstrom": 1.423}
{"bond": "C6:C7", "length_angstrom": 1.364}
{"bond": "C7:S8", "length_angstrom": 1.713}
{"bond": "C2-C9", "length_angstrom": 1.516}
{"bond": "C9-F10", "length_angstrom": 1.340}
{"bond": "C9-F11", "length_angstrom": 1.340}
{"bond": "C9-F12", "length_angstrom": 1.332}
{"bond": "S8:C4", "length_angstrom": 1.722}

{"angle": "N1-C2-C3", "value_degrees": 110.0}
{"angle": "N1-C2-C9", "value_degrees": 108.5}
{"angle": "C3-C2-C9", "value_degrees": 110.0}
{"angle": "C2-C3-C4", "value_degrees": 111.7}
{"angle": "C3-C4-C5", "value_degrees": 127.8}
{"angle": "C3-C4-S8", "value_degrees": 121.5}
{"angle": "C5-C4-S8", "value_degrees": 110.6}
{"angle": "C4-C5-C6", "value_degrees": 113.1}
{"angle": "C5-C6-C7", "value_degrees": 112.3}
{"angle": "C6-C7-S8", "value_degrees": 111.6}
{"angle": "C7-S8-C4", "value_degrees": 92.4}
{"angle": "C2-C9-F10", "value_degrees": 110.9}
{"angle": "C2-C9-F11", "value_degrees": 110.7}
{"angle": "C2-C9-F12", "value_degrees": 113.1}

N#Cc1cscc1O:

{"bond": "N1#C2", "length_angstrom": 1.158}
{"bond": "C2-C3", "length_angstrom": 1.425}
{"bond": "C3:C4", "length_angstrom": 1.371}
{"bond": "C4:S5", "length_angstrom": 1.698}
{"bond": "S5:C6", "length_angstrom": 1.715}
{"bond": "C6:C7", "length_angstrom": 1.365}
{"bond": "C7-O8", "length_angstrom": 1.353}
{"bond": "C7:C3", "length_angstrom": 1.428}

{"angle": "N1-C2-C3", "value_degrees": 179.4}
{"angle": "C2-C3-C4", "value_degrees": 124.2}
{"angle": "C2-C3-C7", "value_degrees": 123.8}
{"angle": "C4-C3-C7", "value_degrees": 112.0}
{"angle": "C3-C4-S5", "value_degrees": 111.8}
{"angle": "C4-S5-C6", "value_degrees": 92.4}
{"angle": "S5-C6-C7", "value_degrees": 111.3}
{"angle": "C6-C7-O8", "value_degrees": 128.1}
{"angle": "C6-C7-C3", "value_degrees": 112.4}
{"angle": "O8-C7-C3", "value_degrees": 119.4}